## Geometry, computed (isolated molecules, Å, at the energy minimum)

### O=C(O)CC(=S)OCc1cccs1, C8H8O3S2

Rotational constants (GHz): 1.012, 0.338, 0.278

21
C8H8O3S2
O -0.064 0.682 -0.405
H 4.331 2.072 0.587
H 0.934 2.721 0.603
H -1.809 0.148 -1.384
C -0.897 -0.322 -1.020
C 2.666 1.814 -0.214
C 1.340 2.515 -0.389
H 1.512 3.461 -0.895
O 2.966 0.745 -0.667
C -2.422 -1.590 0.589
C -2.381 -2.658 1.525
C -1.210 -1.350 0.003
C 0.384 1.666 -1.175
H -0.814 -4.016 2.258
H -3.308 -1.020 0.353
H -0.354 -0.724 -1.876
O 3.504 2.566 0.526
H -3.230 -3.004 2.092
S -0.011 -2.430 0.594
S -0.005 1.927 -2.733
C -1.132 -3.203 1.628

### O=C(O)CCC(=S)OCBr, C5H7BrO3S

Rotational constants (GHz): 1.871, 0.276, 0.260

17
C5H7BrO3S
H 1.123 0.908 -1.217
H 0.979 0.310 3.221
Br -1.106 -0.606 4.198
C 0.396 -0.569 2.971
C -0.013 -0.183 -2.629
H 0.929 -0.791 -0.840
H 0.930 -1.499 3.104
H -1.510 -0.398 -0.358
H 0.709 -0.592 -4.300
H -1.291 1.320 -0.698
C -0.798 0.426 -0.332
O -0.034 -0.538 1.638
C -0.365 0.650 1.085
S -0.266 2.091 1.821
C 0.403 0.089 -1.210
O -1.142 -0.191 -3.040
O 1.055 -0.426 -3.414